Conformers (calculated, gas phase, atoms numbered as in the SMILES, hydrogens last, machine-learned potential, ±0.1 kcal/mol)

C=CO[C@@H](/C=C/Cl)N(C)C

| conformer | shape | ΔE (kcal/mol) |
| --- | --- | --- |
| 1 | C1-C2-O3-C4 -13°; C2-O3-C4-C5 86°; O3-C4-C5-C6 0°; O3-C4-N8-C9 67° | 0.00 |
| 2 | C1-C2-O3-C4 -4°; C2-O3-C4-C5 79°; O3-C4-C5-C6 153°; O3-C4-N8-C9 72° | 0.71 |
| 3 | C1-C2-O3-C4 -170°; C2-O3-C4-C5 85°; O3-C4-C5-C6 -2°; O3-C4-N8-C9 66° | 0.75 |
| 4 | C1-C2-O3-C4 178°; C2-O3-C4-C5 171°; O3-C4-C5-C6 -1°; O3-C4-N8-C9 -67° | 2.09 |
| 5 | C1-C2-O3-C4 7°; C2-O3-C4-C5 160°; O3-C4-C5-C6 -132°; O3-C4-N8-C9 -66° | 2.17 |

C=CO[C@@H](/C=C\Cl)N(C)C

| conformer | shape | ΔE (kcal/mol) |
| --- | --- | --- |
| 1 | C1-C2-O3-C4 -4°; C2-O3-C4-C5 79°; O3-C4-C5-C6 -139°; O3-C4-N8-C9 66° | 0.00 |
| 2 | C1-C2-O3-C4 176°; C2-O3-C4-C5 171°; O3-C4-C5-C6 -139°; O3-C4-N8-C9 167° | 0.85 |
| 3 | C1-C2-O3-C4 -172°; C2-O3-C4-C5 75°; O3-C4-C5-C6 -124°; O3-C4-N8-C9 -62° | 1.49 |
| 4 | C1-C2-O3-C4 171°; C2-O3-C4-C5 141°; O3-C4-C5-C6 -148°; O3-C4-N8-C9 -61° | 1.65 |
| 5 | C1-C2-O3-C4 -3°; C2-O3-C4-C5 80°; O3-C4-C5-C6 -131°; O3-C4-N8-C9 59° | 1.71 |

C=CO[C@@H](/C=C\Cl)OC(C)=O

| conformer | shape | ΔE (kcal/mol) |
| --- | --- | --- |
| 1 | C1-C2-O3-C4 0°; C2-O3-C4-C5 166°; O3-C4-C5-C6 -126°; O3-C4-O8-C9 131°; C4-O8-C9-C10 -178° | 0.00 |
| 2 | C1-C2-O3-C4 170°; C2-O3-C4-C5 164°; O3-C4-C5-C6 -161°; O3-C4-O8-C9 103°; C4-O8-C9-C10 177° | 0.06 |
| 3 | C1-C2-O3-C4 -6°; C2-O3-C4-C5 85°; O3-C4-C5-C6 -132°; O3-C4-O8-C9 82°; C4-O8-C9-C10 -176° | 0.41 |
| 4 | C1-C2-O3-C4 -6°; C2-O3-C4-C5 84°; O3-C4-C5-C6 -133°; O3-C4-O8-C9 83°; C4-O8-C9-C10 -175° | 0.44 |

C=CO[C@@H](/C=C\Cl)OC(F)(F)F

| conformer | shape | ΔE (kcal/mol) |
| --- | --- | --- |
| 1 | C1-C2-O3-C4 5°; C2-O3-C4-C5 163°; O3-C4-C5-C6 -127°; O3-C4-O8-C9 155°; C4-O8-C9-F10 -180° | 0.00 |
| 2 | C1-C2-O3-C4 174°; C2-O3-C4-C5 169°; O3-C4-C5-C6 -126°; O3-C4-O8-C9 139°; C4-O8-C9-F10 -62° | 0.12 |
| 3 | C1-C2-O3-C4 -6°; C2-O3-C4-C5 85°; O3-C4-C5-C6 -132°; O3-C4-O8-C9 91°; C4-O8-C9-F10 -56° | 0.13 |
| 4 | C1-C2-O3-C4 -5°; C2-O3-C4-C5 85°; O3-C4-C5-C6 -132°; O3-C4-O8-C9 78°; C4-O8-C9-F10 49° | 0.39 |
| 5 | C1-C2-O3-C4 9°; C2-O3-C4-C5 162°; O3-C4-C5-C6 -148°; O3-C4-O8-C9 -52°; C4-O8-C9-F10 -166° | 0.83 |

C=CO[C@@H](/C=C\Cl)Oc1ccccc1

| conformer | shape | ΔE (kcal/mol) |
| --- | --- | --- |
| 1 | C1-C2-O3-C4 -5°; C2-O3-C4-C5 86°; O3-C4-C5-C6 -130°; O3-C4-O8-C9 77°; C4-O8-C9-C10 -10° | 0.00 |
| 2 | C1-C2-O3-C4 5°; C2-O3-C4-C5 168°; O3-C4-C5-C6 -115°; O3-C4-O8-C9 145°; C4-O8-C9-C10 -158° | 0.34 |
| 3 | C1-C2-O3-C4 160°; C2-O3-C4-C5 -64°; O3-C4-C5-C6 -114°; O3-C4-O8-C9 75°; C4-O8-C9-C10 -15° | 1.00 |
| 4 | C1-C2-O3-C4 -178°; C2-O3-C4-C5 80°; O3-C4-C5-C6 -112°; O3-C4-O8-C9 78°; C4-O8-C9-C10 167° | 1.43 |

C=CO[C@@H](/C=C/F)C(N)=O

| conformer | shape | ΔE (kcal/mol) |
| --- | --- | --- |
| 1 | C1-C2-O3-C4 7°; C2-O3-C4-C5 163°; O3-C4-C5-C6 -3°; O3-C4-C8-N9 -26°; C4-C8-N9-H17 179° | 0.00 |
| 2 | C1-C2-O3-C4 5°; C2-O3-C4-C5 165°; O3-C4-C5-C6 -128°; O3-C4-C8-N9 -32°; C4-C8-N9-H17 175° | 0.09 |
| 3 | C1-C2-O3-C4 -10°; C2-O3-C4-C5 86°; O3-C4-C5-C6 -2°; O3-C4-C8-N9 0°; C4-C8-N9-H17 -179° | 0.40 |
| 4 | C1-C2-O3-C4 -2°; C2-O3-C4-C5 79°; O3-C4-C5-C6 -138°; O3-C4-C8-N9 -13°; C4-C8-N9-H17 10° | 0.85 |
| 5 | C1-C2-O3-C4 -169°; C2-O3-C4-C5 84°; O3-C4-C5-C6 -2°; O3-C4-C8-N9 -2°; C4-C8-N9-H17 -179° | 1.06 |